Calculated bond dissociation enthalpy by substituent (gas phase, 298.15 K, machine-learned potential, ±0.5 kcal/mol)

substituent	molecule	product	bond dissociation enthalpy (kcal/mol)
formyl	COC(CC=O)(OC)S(C)=O	COC([CH]C=O)(OC)S(C)=O + [H]	93.8
dihydroxyboryl	COC(CB(O)O)(OC)S(C)=O	COC([CH]B(O)O)(OC)S(C)=O + [H]	95.2
allyl	C=CCCC(OC)(OC)S(C)=O	C=CC[CH]C(OC)(OC)S(C)=O + [H]	95.3
cyclopropyl	COC(CC1CC1)(OC)S(C)=O	COC([CH]C1CC1)(OC)S(C)=O + [H]	96.3
cyanomethyl	COC(CCC#N)(OC)S(C)=O	COC([CH]CC#N)(OC)S(C)=O + [H]	96.5
carboxy	COC(CC(=O)O)(OC)S(C)=O	COC([CH]C(=O)O)(OC)S(C)=O + [H]	96.8
benzyl	COC(CCc1ccccc1)(OC)S(C)=O	COC([CH]Cc1ccccc1)(OC)S(C)=O + [H]	97.9
H	COC(C)(OC)S(C)=O	[CH2]C(OC)(OC)S(C)=O + [H]	101.7

substituent	molecule	product	bond dissociation enthalpy (kcal/mol)
amino	CC(CN)[N+](=O)[O-]	[CH2]C(CN)[N+](=O)[O-] + [H]	102.8
hydroxy	CC(CO)[N+](=O)[O-]	[CH2]C(CO)[N+](=O)[O-] + [H]	102.9
acetyl	CC(=O)CC(C)[N+](=O)[O-]	[CH2]C(CC(C)=O)[N+](=O)[O-] + [H]	102.9
carbamoyl	CC(CC(N)=O)[N+](=O)[O-]	[CH2]C(CC(N)=O)[N+](=O)[O-] + [H]	102.9
formyl	CC(CC=O)[N+](=O)[O-]	[CH2]C(CC=O)[N+](=O)[O-] + [H]	102.9
methoxycarbonyl	COC(=O)CC(C)[N+](=O)[O-]	[CH2]C(CC(=O)OC)[N+](=O)[O-] + [H]	102.9
methylthio	CSCC(C)[N+](=O)[O-]	[CH2]C(CSC)[N+](=O)[O-] + [H]	103.0
bromo	CC(CBr)[N+](=O)[O-]	[CH2]C(CBr)[N+](=O)[O-] + [H]	103.0
acetoxy	CC(=O)OCC(C)[N+](=O)[O-]	[CH2]C(COC(C)=O)[N+](=O)[O-] + [H]	103.0
dimethylamino	CC(CN(C)C)[N+](=O)[O-]	[CH2]C(CN(C)C)[N+](=O)[O-] + [H]	103.0
aminomethyl	CC(CCN)[N+](=O)[O-]	[CH2]C(CCN)[N+](=O)[O-] + [H]	103.0
methoxy	COCC(C)[N+](=O)[O-]	[CH2]C(COC)[N+](=O)[O-] + [H]	103.0
methyl	CCC(C)[N+](=O)[O-]	[CH2]C(CC)[N+](=O)[O-] + [H]	103.0
isopropyl	CC(C)CC(C)[N+](=O)[O-]	[CH2]C(CC(C)C)[N+](=O)[O-] + [H]	103.0
mercapto	CC(CS)[N+](=O)[O-]	[CH2]C(CS)[N+](=O)[O-] + [H]	103.0
hydroxymethyl	CC(CCO)[N+](=O)[O-]	[CH2]C(CCO)[N+](=O)[O-] + [H]	103.1
vinyl	C=CCC(C)[N+](=O)[O-]	[CH2]C(CC=C)[N+](=O)[O-] + [H]	103.1
cyclopropyl	CC(CC1CC1)[N+](=O)[O-]	[CH2]C(CC1CC1)[N+](=O)[O-] + [H]	103.1
phenyl	CC(Cc1ccccc1)[N+](=O)[O-]	[CH2]C(Cc1ccccc1)[N+](=O)[O-] + [H]	103.1
benzyl	CC(CCc1ccccc1)[N+](=O)[O-]	[CH2]C(CCc1ccccc1)[N+](=O)[O-] + [H]	103.1
H	CC(C)[N+](=O)[O-]	[CH2]C(C)[N+](=O)[O-] + [H]	103.1
chloro	CC(CCl)[N+](=O)[O-]	[CH2]C(CCl)[N+](=O)[O-] + [H]	103.1
fluoro	CC(CF)[N+](=O)[O-]	[CH2]C(CF)[N+](=O)[O-] + [H]	103.2
acetamido	CC(=O)NCC(C)[N+](=O)[O-]	[CH2]C(CNC(C)=O)[N+](=O)[O-] + [H]	103.2
tert-butyl	CC(CC(C)(C)C)[N+](=O)[O-]	[CH2]C(CC(C)(C)C)[N+](=O)[O-] + [H]	103.2
ethyl	CCCC(C)[N+](=O)[O-]	[CH2]C(CCC)[N+](=O)[O-] + [H]	103.3
trifluoromethyl	CC(CC(F)(F)F)[N+](=O)[O-]	[CH2]C(CC(F)(F)F)[N+](=O)[O-] + [H]	103.4
nitro	CC(C[N+](=O)[O-])[N+](=O)[O-]	[CH2]C(C[N+](=O)[O-])[N+](=O)[O-] + [H]	103.4
ethynyl	C#CCC(C)[N+](=O)[O-]	C#CCC([CH2])[N+](=O)[O-] + [H]	103.4
methylsulfonyl	CC(CS(C)(=O)=O)[N+](=O)[O-]	[CH2]C(CS(C)(=O)=O)[N+](=O)[O-] + [H]	103.5
carboxy	CC(CC(=O)O)[N+](=O)[O-]	[CH2]C(CC(=O)O)[N+](=O)[O-] + [H]	104.0
cyano	CC(CC#N)[N+](=O)[O-]	[CH2]C(CC#N)[N+](=O)[O-] + [H]	104.0

substituent	molecule	product	bond dissociation enthalpy (kcal/mol)
acetoxy	CC(=O)OCOC(=O)CCN	CC(=O)OCOC(=O)[CH]CN + [H]	94.7
amino	NCCC(=O)OCN	NC[CH]C(=O)OCN + [H]	94.8
formyl	NCCC(=O)OCC=O	NC[CH]C(=O)OCC=O + [H]	95.3
fluoro	NCCC(=O)OCF	NC[CH]C(=O)OCF + [H]	95.3
cyano	N#CCOC(=O)CCN	N#CCOC(=O)[CH]CN + [H]	95.3
hydroxy	NCCC(=O)OCO	NC[CH]C(=O)OCO + [H]	95.4
vinyl	C=CCOC(=O)CCN	C=CCOC(=O)[CH]CN + [H]	95.4
H	COC(=O)CCN	COC(=O)[CH]CN + [H]	95.5
methylthio	CSCOC(=O)CCN	CSCOC(=O)[CH]CN + [H]	95.5
phenyl	NCCC(=O)OCc1ccccc1	NC[CH]C(=O)OCc1ccccc1 + [H]	95.5
ethynyl	C#CCOC(=O)CCN	C#CCOC(=O)[CH]CN + [H]	95.5
trifluoromethyl	NCCC(=O)OCC(F)(F)F	NC[CH]C(=O)OCC(F)(F)F + [H]	95.5
ethyl	CCCOC(=O)CCN	CCCOC(=O)[CH]CN + [H]	95.5
methoxycarbonyl	COC(=O)COC(=O)CCN	COC(=O)COC(=O)[CH]CN + [H]	95.6
bromo	NCCC(=O)OCBr	NC[CH]C(=O)OCBr + [H]	95.8
chloro	NCCC(=O)OCCl	NC[CH]C(=O)OCCl + [H]	95.8
nitro	NCCC(=O)OC[N+](=O)[O-]	NC[CH]C(=O)OC[N+](=O)[O-] + [H]	95.9
mercapto	NCCC(=O)OCS	NC[CH]C(=O)OCS + [H]	95.9
isopropyl	CC(C)COC(=O)CCN	CC(C)COC(=O)[CH]CN + [H]	96.1
cyclopropyl	NCCC(=O)OCC1CC1	NC[CH]C(=O)OCC1CC1 + [H]	96.2
dimethylamino	CN(C)COC(=O)CCN	CN(C)COC(=O)[CH]CN + [H]	96.2
acetamido	CC(=O)NCOC(=O)CCN	CC(=O)NCOC(=O)[CH]CN + [H]	96.5
acetyl	CC(=O)COC(=O)CCN	CC(=O)COC(=O)[CH]CN + [H]	96.5
carboxy	NCCC(=O)OCC(=O)O	NC[CH]C(=O)OCC(=O)O + [H]	96.5
methoxy	COCOC(=O)CCN	COCOC(=O)[CH]CN + [H]	96.5
hydroxymethyl	NCCC(=O)OCCO	NC[CH]C(=O)OCCO + [H]	96.6
benzyl	NCCC(=O)OCCc1ccccc1	NC[CH]C(=O)OCCc1ccccc1 + [H]	96.6
methyl	CCOC(=O)CCN	CCOC(=O)[CH]CN + [H]	96.6
tert-butyl	CC(C)(C)COC(=O)CCN	CC(C)(C)COC(=O)[CH]CN + [H]	96.6
aminomethyl	NCCOC(=O)CCN	NC[CH]C(=O)OCCN + [H]	96.6
methylsulfonyl	CS(=O)(=O)COC(=O)CCN	CS(=O)(=O)COC(=O)[CH]CN + [H]	96.7
carbamoyl	NCCC(=O)OCC(N)=O	NC[CH]C(=O)OCC(N)=O + [H]	97.3